Calculated geometry (gas phase, Å, at the energy minimum)

36
C12H16Cl2N2O3S
C 2.65 -3.24 -0.25
H 0.29 -0.19 1.01
C 1.42 -1.37 -1.09
H 4.56 -2.83 0.65
C -0.64 2.97 -1.39
H -0.23 2.00 2.03
N -1.12 0.18 2.47
H -1.55 2.09 3.19
O -2.01 -0.51 -2.46
H -1.02 3.78 -0.76
C 2.44 -0.52 -0.68
H 0.36 3.23 -1.73
H -2.19 3.08 0.97
H -2.54 1.46 -0.95
C -2.18 1.99 1.12
C -1.79 1.29 -0.18
Cl 2.77 -4.94 0.01
H -1.30 2.85 -2.25
C 3.69 -2.42 0.17
H -0.69 -1.58 1.44
H -2.66 -0.59 0.32
C -1.23 1.62 2.26
C -0.72 -0.51 1.26
O -0.53 1.76 -0.67
C -1.66 -0.20 0.08
H 2.36 0.55 -0.82
O -1.38 -2.50 -1.11
C 3.56 -1.06 -0.06
H 0.74 -3.41 -1.23
N 0.31 -0.80 -1.77
H -3.20 1.70 1.38
H -2.00 -0.19 2.80
H 0.41 0.20 -1.92
S -1.26 -1.11 -1.41
C 1.52 -2.75 -0.89
Cl 4.83 -0.00 0.45
SMILES: CO[C@@H]1CCNC[C@@H]1S(=O)(=O)Nc1cc(Cl)cc(Cl)c1